## Reaction enthalpies from bond strengths (calculated, gas phase, 298.15 K, bond dissociation enthalpies in kJ/mol, from a machine-learned potential, ±2 kJ/mol)

OOCc1ccccc1 + CCl → C + OOCc1ccccc1Cl
Broken: H-C in OOCc1ccccc1 473, C-Cl in CCl 350
Formed: H-C in C 438, C-Cl in OOCc1ccccc1Cl 405
ΔH = 823 - 843 = -20 kJ/mol

O=C(O)CC=CC1CO1 + S → SC=CC1CO1 + CC(=O)O
Broken: C-C in O=C(O)CC=CC1CO1 407, S-H in S 380
Formed: C-S in SC=CC1CO1 365, C-H in CC(=O)O 413
ΔH = 787 - 778 = 9 kJ/mol

CCC#CCSC + OO → O + CSCC#CCCO
Broken: H-C in CCC#CCSC 428, O-O in OO 210
Formed: H-O in O 496, C-O in CSCC#CCCO 404
ΔH = 638 - 900 = -262 kJ/mol